**Conformers (calculated, isolated molecules, atoms numbered as in the SMILES, hydrogens last, machine-learned potential, ±0.1 kcal/mol)**

CC(=O)c1c(S)c(/C=C\c2ccon2)cc(Br)c1NN:

{"conformer": "1", "shape": "C1-C2-C4-C5 115°; C4-C5-S6-H24 27°; C5-C7-C8-C9 -130°; C8-C9-C10-C11 20°; C16-C18-N19-N20 147°", "relative_energy_kcal_per_mol": 0.00}
{"conformer": "2", "shape": "C1-C2-C4-C5 -115°; C4-C5-S6-H24 -18°; C5-C7-C8-C9 -126°; C8-C9-C10-C11 18°; C16-C18-N19-N20 -147°", "relative_energy_kcal_per_mol": 0.88}
{"conformer": "3", "shape": "C1-C2-C4-C5 -115°; C4-C5-S6-H24 -28°; C5-C7-C8-C9 137°; C8-C9-C10-C11 178°; C16-C18-N19-N20 -146°", "relative_energy_kcal_per_mol": 2.35}
{"conformer": "4", "shape": "C1-C2-C4-C5 -116°; C4-C5-S6-H24 -16°; C5-C7-C8-C9 -131°; C8-C9-C10-C11 156°; C16-C18-N19-N20 -146°", "relative_energy_kcal_per_mol": 3.24}

CC(=O)c1c(SC2CC2)ncc(F)c1/C=N\O:

{"conformer": "1", "shape": "C1-C2-C4-C5 58°; C4-C5-S6-C7 165°; C5-S6-C7-C8 -146°; C12-C14-C15-N16 -128°; C15-N16-O17-H28 -180°", "relative_energy_kcal_per_mol": 0.00}
{"conformer": "2", "shape": "C1-C2-C4-C5 56°; C4-C5-S6-C7 -177°; C5-S6-C7-C8 81°; C12-C14-C15-N16 -125°; C15-N16-O17-H28 180°", "relative_energy_kcal_per_mol": 0.19}

CC(=O)c1c([N+](=O)[O-])c[nH]c1NS(=O)(=O)c1nncs1:

{"conformer": "1", "shape": "C1-C2-C4-C5 -7°; C4-C5-N6-O7 166°; N10-C11-N12-S13 41°; C11-N12-S13-O14 179°; N12-S13-C16-N17 -66°; hydrogen bond N10-H···O15 2.12 Å; hydrogen bond N12-H···O3 1.84 Å", "relative_energy_kcal_per_mol": 0.00}
{"conformer": "2", "shape": "C1-C2-C4-C5 13°; C4-C5-N6-O7 -167°; N10-C11-N12-S13 -46°; C11-N12-S13-O14 -160°; N12-S13-C16-N17 -62°; hydrogen bond N10-H···N17 2.04 Å; hydrogen bond N12-H···O3 1.88 Å", "relative_energy_kcal_per_mol": 0.47}
{"conformer": "3", "shape": "C1-C2-C4-C5 5°; C4-C5-N6-O7 -165°; N10-C11-N12-S13 35°; C11-N12-S13-O14 -46°; N12-S13-C16-N17 -68°; hydrogen bond N10-H···O14 2.09 Å; hydrogen bond N12-H···O3 1.82 Å", "relative_energy_kcal_per_mol": 0.54}

CC(=O)c1c([N+](=O)[O-])cnnc1SCCl:

{"conformer": "1", "shape": "C1-C2-C4-C5 -87°; C4-C5-N6-O7 -178°; N11-C12-S13-C14 22°; C12-S13-C14-Cl15 73°", "relative_energy_kcal_per_mol": 0.00}
{"conformer": "2", "shape": "C1-C2-C4-C5 95°; C4-C5-N6-O7 -14°; N11-C12-S13-C14 2°; C12-S13-C14-Cl15 81°", "relative_energy_kcal_per_mol": 1.07}
{"conformer": "3", "shape": "C1-C2-C4-C5 -92°; C4-C5-N6-O7 10°; N11-C12-S13-C14 9°; C12-S13-C14-Cl15 175°", "relative_energy_kcal_per_mol": 1.52}
{"conformer": "4", "shape": "C1-C2-C4-C5 -94°; C4-C5-N6-O7 -166°; N11-C12-S13-C14 -104°; C12-S13-C14-Cl15 67°", "relative_energy_kcal_per_mol": 4.04}

CC(=O)c1c[nH]c(C(=O)CO)c1:

{"conformer": "1", "shape": "C1-C2-C4-C5 179°; N6-C7-C8-O9 0°; C7-C8-C10-O11 -179°; C8-C10-O11-H20 -1°; hydrogen bond O11-H···O9 2.01 Å", "relative_energy_kcal_per_mol": 0.00}
{"conformer": "2", "shape": "C1-C2-C4-C5 0°; N6-C7-C8-O9 0°; C7-C8-C10-O11 -179°; C8-C10-O11-H20 -1°; hydrogen bond O11-H···O9 2.02 Å", "relative_energy_kcal_per_mol": 0.10}
{"conformer": "3", "shape": "C1-C2-C4-C5 180°; N6-C7-C8-O9 -180°; C7-C8-C10-O11 180°; C8-C10-O11-H20 0°; hydrogen bond O11-H···O9 1.99 Å", "relative_energy_kcal_per_mol": 3.91}
{"conformer": "4", "shape": "C1-C2-C4-C5 179°; N6-C7-C8-O9 180°; C7-C8-C10-O11 -35°; C8-C10-O11-H20 -77°; hydrogen bond N6-H···O11 2.07 Å", "relative_energy_kcal_per_mol": 4.55}
{"conformer": "5", "shape": "C1-C2-C4-C5 -179°; N6-C7-C8-O9 180°; C7-C8-C10-O11 1°; C8-C10-O11-H20 -180°; hydrogen bond N6-H···O11 1.96 Å", "relative_energy_kcal_per_mol": 4.82}

CC(=O)c1c[nH]c([C@](/C=N/O)(Oc2nnc(N)s2)SC/C=N\O)c1:

{"conformer": "1", "shape": "C1-C2-C4-C5 0°; N6-C7-C8-C9 -12°; C7-C8-C9-N10 29°; C9-N10-O11-H31 178°; C7-C8-O12-C13 63°; hydrogen bond N6-H···N10 2.08 Å", "relative_energy_kcal_per_mol": 0.00}
{"conformer": "2", "shape": "C1-C2-C4-C5 18°; N6-C7-C8-C9 -49°; C7-C8-C9-N10 -3°; C9-N10-O11-H31 176°; C7-C8-O12-C13 -172°; hydrogen bond O23-H···O3 2.19 Å", "relative_energy_kcal_per_mol": 0.56}
{"conformer": "3", "shape": "C1-C2-C4-C5 1°; N6-C7-C8-C9 -169°; C7-C8-C9-N10 -134°; C9-N10-O11-H31 -178°; C7-C8-O12-C13 -72°; hydrogen bond N6-H···N14 2.02 Å", "relative_energy_kcal_per_mol": 0.73}
{"conformer": "4", "shape": "C1-C2-C4-C5 -178°; N6-C7-C8-C9 155°; C7-C8-C9-N10 -43°; C9-N10-O11-H31 179°; C7-C8-O12-C13 172°; hydrogen bond N6-H···O23 2.04 Å", "relative_energy_kcal_per_mol": 1.99}